A distorted molecule, calculated positions (Å), relaxed positions (Å), forces (eV/Å, ±0.009) and work on the way back, half of force times distance (eV). Atoms in the order of the SMILES, hydrogens last

CC(=O)/C=N/OC(=O)Cc1ccc([N+](=O)[O-])cc1

atom x y z x0 y0 z0 Fx Fy Fz work
C1 4.864 -0.792 -1.338 4.864 -0.792 -1.338 -0.054 0.016 0.071 0.000
C2 3.913 -0.362 -2.414 3.913 -0.362 -2.414 -0.080 0.026 -0.405 0.000
O3 4.107 -0.544 -3.596 4.107 -0.544 -3.596 0.066 -0.038 0.052 0.000
C4 2.655 0.335 -2.014 2.655 0.335 -2.014 -2.639 1.182 -2.636 0.000
N5 2.450 0.545 -0.774 2.450 0.545 -0.774 -0.276 0.104 -0.496 0.000
O6 1.220 1.204 -0.611 1.220 1.204 -0.611 0.004 0.009 0.116 0.000
C7 0.939 1.470 0.709 0.939 1.470 0.709 -0.022 0.011 -0.028 0.000
O8 1.661 1.231 1.625 1.661 1.231 1.625 0.041 -0.018 0.037 0.000
C9 -0.448 2.061 0.794 -0.448 2.061 0.794 0.003 -0.010 0.011 0.000
C10 -1.467 0.949 0.846 -1.467 0.949 0.846 -0.022 -0.025 -0.019 0.000
C11 -1.539 0.125 1.971 -1.539 0.125 1.971 -0.003 -0.002 0.001 0.000
C12 -2.454 -0.915 2.028 -2.454 -0.915 2.028 -0.002 0.004 0.009 0.000
C13 -3.295 -1.115 0.944 -3.295 -1.115 0.944 -0.021 0.000 -0.018 0.000
N14 -4.272 -2.211 0.997 -4.272 -2.211 0.997 0.019 -0.001 0.005 0.000
O15 -5.014 -2.354 0.036 -5.014 -2.354 0.036 0.002 -0.001 0.007 0.000
O16 -4.280 -2.912 1.997 -4.280 -2.912 1.997 -0.009 0.006 -0.009 0.000
C17 -3.249 -0.318 -0.188 -3.249 -0.318 -0.188 0.022 -0.005 0.021 0.000
C18 -2.322 0.716 -0.229 -2.322 0.716 -0.229 -0.005 0.006 -0.007 0.000
H19 5.710 -1.293 -1.794 5.710 -1.293 -1.794 0.005 -0.003 -0.023 0.000
H20 4.358 -1.456 -0.638 4.358 -1.456 -0.638 0.004 0.000 -0.006 0.000
H21 5.194 0.073 -0.766 5.194 0.073 -0.766 0.002 0.008 0.000 0.000
H22 1.759 0.727 -3.032 1.966 0.636 -2.797 2.953 -1.292 3.326 0.755
H23 -0.630 2.700 -0.065 -0.630 2.700 -0.065 -0.005 0.014 -0.016 0.000
H24 -0.485 2.656 1.704 -0.485 2.656 1.704 0.009 0.002 -0.005 0.000
H25 -0.868 0.297 2.801 -0.868 0.297 2.801 0.008 0.001 0.012 0.000
H26 -2.526 -1.563 2.887 -2.526 -1.563 2.887 0.003 0.004 -0.007 0.000
H27 -3.922 -0.513 -1.007 -3.922 -0.513 -1.007 -0.003 0.005 -0.004 0.000
H28 -2.265 1.347 -1.106 -2.265 1.347 -1.106 0.001 0.000 0.008 0.000

Sum of the work: 0.755 eV. Energy above the relaxed shape: 1.020 eV